# Tautomers, calculated (gas phase, 298.15 K, from a machine-learned potential, ±0.6 kcal/mol)

tautomer A                            tautomer B                            ΔH (A to B) (kcal/mol)  ΔG (A to B) (kcal/mol)  B at equilibrium (%)
CC(=O)CC(=O)N=CC(N)=O                 CC(O)=CC(=O)N=CC(N)=O                 -2.8                    -1.7                    95
CC(=O)CC(=O)N=CC(N)=O                 C=C(O)C=C(O)N=CC(N)=O                 17.5                    18.9                    <1
CC(=O)CC(=O)N=CC(N)=O                 C=C(O)CC(=O)N=CC(=N)O                 21.8                    23.4                    <1
CC(=O)CC(=O)N=CC(N)=O                 C=C(O)CC(=O)N=CC(N)=O                 11.2                    12.2                    <1
O=CC1CCCCCS1                          OC=C1CCCCCS1                          3.4                     3.4                     <1
CN(CC(F)(F)F)C(=O)CC(C)(C)C           CN(CC(F)(F)F)C(O)=CC(C)(C)C           25.2                    25.5                    <1
CC(C)(C)C1CC(C(N)=O)CO1               CC(C)(C)C1CC(=C(N)O)CO1               24.4                    23.5                    <1
CC(C)(C)C1CC(C(N)=O)CO1               CC(C)(C)C1CC(C(=N)O)CO1               12.4                    12.4                    <1
CSc1cc2ccc(C(C)=O)cc2o1               C=C(O)c1ccc2cc(SC)oc2c1               13.1                    13.4                    <1
C#CCC(O)CC(=O)CCC(C)=O                C#CCC(O)CC(O)=CCC(C)=O                11.1                    11.2                    <1
C#CCC(O)CC(=O)CCC(C)=O                C#CCC(O)CC(O)=CCC(=C)O                21.0                    22.6                    <1
C#CCC(O)CC(=O)CCC(C)=O                C#CCC(O)C=C(O)CCC(C)=O                12.4                    12.3                    <1
C#CCC(O)CC(=O)CCC(C)=O                C#CCC(O)CC(=O)CC=C(C)O                10.7                    11.6                    <1
Cc1cccc(C(C)(C)C)c1O                  CC1C=CC=C(C(C)(C)C)C1=O               17.5                    17.2                    <1
C#CCCC(=O)Oc1ccccc1                   C#CCC=C(O)Oc1ccccc1                   24.7                    24.9                    <1
Nc1ccc(-c2cc(=O)c3ccccc3o2)cc1        N=C1C=CC(=C2C=C(O)c3ccccc3O2)C=C1     29.3                    29.3                    <1
Nc1ccc(-c2cc(=O)c3ccccc3o2)cc1        N=C1C=CC(c2cc(=O)c3ccccc3o2)=CC1      28.1                    27.6                    <1
Nc1ccc(-c2cc(=O)c3ccccc3o2)cc1        N=C1C=CC(=C2CC(=O)c3ccccc3O2)C=C1     28.9                    28.7                    <1
Nc1ccc(-c2cc(=O)c3ccccc3o2)cc1        N=C1C=CC(c2cc(=O)c3ccccc3o2)C=C1      29.3                    29.3                    <1
CCNC(=O)c1cccc(Cc2ccccc2)c1           CCN=C(O)c1cccc(Cc2ccccc2)c1           14.1                    14.2                    <1
CC(=O)c1cccc(NCC(=O)O)c1              C=C(O)c1cccc(N=CC(O)O)c1              34.7                    34.9                    <1
CC(=O)c1cccc(NCC(=O)O)c1              C=C(O)c1cccc(NCC(=O)O)c1              13.2                    13.6                    <1
CC(=O)c1cccc(NCC(=O)O)c1              CC(=O)c1cccc(NC=C(O)O)c1              21.9                    22.0                    <1
CC(=O)c1cccc(NCC(=O)O)c1              CC(=O)c1cccc(N=CC(O)O)c1              22.6                    22.5                    <1
COC(=O)CNC(=O)c1cccc([N+](=O)[O-])c1  COC(O)=CNC(=O)c1cccc([N+](=O)[O-])c1  22.8                    23.5                    <1
COC(=O)CNC(=O)c1cccc([N+](=O)[O-])c1  COC(O)=CN=C(O)c1cccc([N+](=O)[O-])c1  32.6                    33.4                    <1
COC(=O)CNC(=O)c1cccc([N+](=O)[O-])c1  COC(=O)CN=C(O)c1cccc([N+](=O)[O-])c1  12.0                    13.1                    <1